**Bond lengths and angles (calculated, isolated molecules, atoms numbered as in the SMILES, hydrogens last)**

CS(=O)(=O)Cc1cccc(C2CCC2)c1

{"bond": "C1-S2", "length_angstrom": 1.766}
{"bond": "S2=O3", "length_angstrom": 1.435}
{"bond": "S2=O4", "length_angstrom": 1.434}
{"bond": "S2-C5", "length_angstrom": 1.788}
{"bond": "C5-C6", "length_angstrom": 1.499}
{"bond": "C6:C7", "length_angstrom": 1.395}
{"bond": "C7:C8", "length_angstrom": 1.389}
{"bond": "C8:C9", "length_angstrom": 1.390}
{"bond": "C9:C10", "length_angstrom": 1.395}
{"bond": "C10-C11", "length_angstrom": 1.497}
{"bond": "C11-C12", "length_angstrom": 1.551}
{"bond": "C12-C13", "length_angstrom": 1.544}
{"bond": "C13-C14", "length_angstrom": 1.544}
{"bond": "C10:C15", "length_angstrom": 1.395}
{"bond": "C15:C6", "length_angstrom": 1.393}
{"bond": "C14-C11", "length_angstrom": 1.550}

{"angle": "C1-S2-O3", "value_degrees": 107.9}
{"angle": "C1-S2-O4", "value_degrees": 108.4}
{"angle": "C1-S2-C5", "value_degrees": 104.0}
{"angle": "O3-S2-O4", "value_degrees": 119.9}
{"angle": "O3-S2-C5", "value_degrees": 108.2}
{"angle": "O4-S2-C5", "value_degrees": 107.3}
{"angle": "S2-C5-C6", "value_degrees": 113.7}
{"angle": "C5-C6-C7", "value_degrees": 120.0}
{"angle": "C5-C6-C15", "value_degrees": 120.5}
{"angle": "C7-C6-C15", "value_degrees": 119.5}
{"angle": "C6-C7-C8", "value_degrees": 120.0}
{"angle": "C7-C8-C9", "value_degrees": 120.0}
{"angle": "C8-C9-C10", "value_degrees": 120.9}
{"angle": "C9-C10-C11", "value_degrees": 121.0}

CS(=O)(=O)Cc1cccc([C@H]2CO2)c1

{"bond": "C1-S2", "length_angstrom": 1.765}
{"bond": "S2=O3", "length_angstrom": 1.434}
{"bond": "S2=O4", "length_angstrom": 1.435}
{"bond": "S2-C5", "length_angstrom": 1.788}
{"bond": "C5-C6", "length_angstrom": 1.499}
{"bond": "C6:C7", "length_angstrom": 1.396}
{"bond": "C7:C8", "length_angstrom": 1.388}
{"bond": "C8:C9", "length_angstrom": 1.391}
{"bond": "C9:C10", "length_angstrom": 1.391}
{"bond": "C10-C11", "length_angstrom": 1.484}
{"bond": "C11-C12", "length_angstrom": 1.467}
{"bond": "C12-O13", "length_angstrom": 1.427}
{"bond": "C10:C14", "length_angstrom": 1.394}
{"bond": "C14:C6", "length_angstrom": 1.392}
{"bond": "O13-C11", "length_angstrom": 1.428}

{"angle": "C1-S2-O3", "value_degrees": 108.5}
{"angle": "C1-S2-O4", "value_degrees": 108.0}
{"angle": "C1-S2-C5", "value_degrees": 104.1}
{"angle": "O3-S2-O4", "value_degrees": 119.9}
{"angle": "O3-S2-C5", "value_degrees": 107.0}
{"angle": "O4-S2-C5", "value_degrees": 108.2}
{"angle": "S2-C5-C6", "value_degrees": 114.0}
{"angle": "C5-C6-C7", "value_degrees": 120.7}
{"angle": "C5-C6-C14", "value_degrees": 119.7}
{"angle": "C7-C6-C14", "value_degrees": 119.5}
{"angle": "C6-C7-C8", "value_degrees": 119.9}
{"angle": "C7-C8-C9", "value_degrees": 120.3}
{"angle": "C8-C9-C10", "value_degrees": 120.2}
{"angle": "C9-C10-C11", "value_degrees": 120.0}

CS(=O)(=O)Cc1cccc(C=O)c1

{"bond": "C1-S2", "length_angstrom": 1.765}
{"bond": "S2=O3", "length_angstrom": 1.433}
{"bond": "S2=O4", "length_angstrom": 1.434}
{"bond": "S2-C5", "length_angstrom": 1.789}
{"bond": "C5-C6", "length_angstrom": 1.499}
{"bond": "C6:C7", "length_angstrom": 1.400}
{"bond": "C7:C8", "length_angstrom": 1.388}
{"bond": "C8:C9", "length_angstrom": 1.392}
{"bond": "C9:C10", "length_angstrom": 1.391}
{"bond": "C10-C11", "length_angstrom": 1.478}
{"bond": "C11=O12", "length_angstrom": 1.210}
{"bond": "C10:C13", "length_angstrom": 1.396}
{"bond": "C13:C6", "length_angstrom": 1.388}

{"angle": "C1-S2-O3", "value_degrees": 108.5}
{"angle": "C1-S2-O4", "value_degrees": 108.1}
{"angle": "C1-S2-C5", "value_degrees": 104.0}
{"angle": "O3-S2-O4", "value_degrees": 120.1}
{"angle": "O3-S2-C5", "value_degrees": 107.1}
{"angle": "O4-S2-C5", "value_degrees": 108.0}
{"angle": "S2-C5-C6", "value_degrees": 113.6}
{"angle": "C5-C6-C7", "value_degrees": 120.6}
{"angle": "C5-C6-C13", "value_degrees": 120.2}
{"angle": "C7-C6-C13", "value_degrees": 119.2}
{"angle": "C6-C7-C8", "value_degrees": 120.6}
{"angle": "C7-C8-C9", "value_degrees": 119.9}
{"angle": "C8-C9-C10", "value_degrees": 119.8}
{"angle": "C9-C10-C11", "value_degrees": 119.7}

CS(=O)(=O)Cc1cccc(C=[N+]=[N-])c1

{"bond": "C1-S2", "length_angstrom": 1.765}
{"bond": "S2=O3", "length_angstrom": 1.435}
{"bond": "S2=O4", "length_angstrom": 1.434}
{"bond": "S2-C5", "length_angstrom": 1.788}
{"bond": "C5-C6", "length_angstrom": 1.499}
{"bond": "C6:C7", "length_angstrom": 1.394}
{"bond": "C7:C8", "length_angstrom": 1.391}
{"bond": "C8:C9", "length_angstrom": 1.387}
{"bond": "C9:C10", "length_angstrom": 1.401}
{"bond": "C10-C11", "length_angstrom": 1.451}
{"bond": "C11=N12", "length_angstrom": 1.302}
{"bond": "N12=N13", "length_angstrom": 1.138}
{"bond": "C10:C14", "length_angstrom": 1.398}
{"bond": "C14:C6", "length_angstrom": 1.392}

{"angle": "C1-S2-O3", "value_degrees": 108.0}
{"angle": "C1-S2-O4", "value_degrees": 108.4}
{"angle": "C1-S2-C5", "value_degrees": 104.1}
{"angle": "O3-S2-O4", "value_degrees": 119.9}
{"angle": "O3-S2-C5", "value_degrees": 108.1}
{"angle": "O4-S2-C5", "value_degrees": 107.2}
{"angle": "S2-C5-C6", "value_degrees": 113.8}
{"angle": "C5-C6-C7", "value_degrees": 119.9}
{"angle": "C5-C6-C14", "value_degrees": 120.4}
{"angle": "C7-C6-C14", "value_degrees": 119.7}
{"angle": "C6-C7-C8", "value_degrees": 119.8}
{"angle": "C7-C8-C9", "value_degrees": 120.5}
{"angle": "C8-C9-C10", "value_degrees": 120.2}
{"angle": "C9-C10-C11", "value_degrees": 122.4}

CS(=O)(=O)Cc1cccc(CC#N)c1

{"bond": "C1-S2", "length_angstrom": 1.765}
{"bond": "S2=O3", "length_angstrom": 1.434}
{"bond": "S2=O4", "length_angstrom": 1.433}
{"bond": "S2-C5", "length_angstrom": 1.790}
{"bond": "C5-C6", "length_angstrom": 1.498}
{"bond": "C6:C7", "length_angstrom": 1.394}
{"bond": "C7:C8", "length_angstrom": 1.389}
{"bond": "C8:C9", "length_angstrom": 1.391}
{"bond": "C9:C10", "length_angstrom": 1.392}
{"bond": "C10-C11", "length_angstrom": 1.514}
{"bond": "C11-C12", "length_angstrom": 1.462}
{"bond": "C12#N13", "length_angstrom": 1.156}
{"bond": "C10:C14", "length_angstrom": 1.392}
{"bond": "C14:C6", "length_angstrom": 1.393}

{"angle": "C1-S2-O3", "value_degrees": 108.2}
{"angle": "C1-S2-O4", "value_degrees": 108.5}
{"angle": "C1-S2-C5", "value_degrees": 104.1}
{"angle": "O3-S2-O4", "value_degrees": 120.1}
{"angle": "O3-S2-C5", "value_degrees": 108.0}
{"angle": "O4-S2-C5", "value_degrees": 107.0}
{"angle": "S2-C5-C6", "value_degrees": 113.4}
{"angle": "C5-C6-C7", "value_degrees": 120.7}
{"angle": "C5-C6-C14", "value_degrees": 119.9}
{"angle": "C7-C6-C14", "value_degrees": 119.4}
{"angle": "C6-C7-C8", "value_degrees": 119.9}
{"angle": "C7-C8-C9", "value_degrees": 120.3}
{"angle": "C8-C9-C10", "value_degrees": 120.2}
{"angle": "C9-C10-C11", "value_degrees": 119.4}